Bonds broken and formed, computed (gas phase, 298.15 K, bond dissociation enthalpies in kcal/mol, from a machine-learned potential, ±0.5 kcal/mol)

COCC(=O)CC(N)=O + CCl (chloromethane) -> CC(N)=O (acetamide) + COCC(=O)CCl: ΔH 2.3 kcal/mol
  broken: C-C in COCC(=O)CC(N)=O 81.0, C-Cl in CCl (chloromethane) 83.6
  formed: C-C in CC(N)=O (acetamide) 87.7, C-Cl in COCC(=O)CCl 74.6

O=C(C[SiH3])CCO + C (methane) -> CCC(=O)C[SiH3] + CO (methanol): ΔH 7.6 kcal/mol
  broken: C-C in O=C(C[SiH3])CCO 83.7, C-H in C (methane) 104.7
  formed: C-C in CCC(=O)C[SiH3] 84.8, C-H in CO (methanol) 96.0

CCCOC(=O)C(C)N + C (methane) -> CCCOC(C)=O + CCN (ethylamine): ΔH 5.2 kcal/mol
  broken: C-C in CCCOC(=O)C(C)N 86.1, C-H in C (methane) 104.7
  formed: C-C in CCCOC(C)=O 93.9, C-H in CCN (ethylamine) 91.7

C=CC1CCO1 + Br (hydrogen bromide) -> C=CBr + C1COC1: ΔH 10.8 kcal/mol
  broken: C-C in C=CC1CCO1 98.4, Br-H in Br (hydrogen bromide) 87.2
  formed: C-Br in C=CBr 79.8, C-H in C1COC1 95.0

CC=COOC + CCl (chloromethane) -> CCC=COOC + Cl (hydrogen chloride): ΔH -7.2 kcal/mol
  broken: C-H in CC=COOC 86.1, C-Cl in CCl (chloromethane) 83.6
  formed: C-C in CCC=COOC 73.9, H-Cl in Cl (hydrogen chloride) 103.0

O=CCC=NO + BrBr (bromine) -> O=CBr + ON=CCBr: ΔH -8.0 kcal/mol
  broken: C-C in O=CCC=NO 68.7, Br-Br in BrBr (bromine) 46.0
  formed: C-Br in O=CBr 67.7, C-Br in ON=CCBr 55.0